**Computed deprotonation enthalpies of O=[N+]([O-])c1c[nH]c(Br)n1 (isolated molecules, 298.15 K, ±2 kJ/mol)**

ion formed: atom | deprotonation enthalpy (kJ/mol)
- O=[N+]([O-])c1c[n-]c(Br)n1: N | 1329.4